**Reaction enthalpies from bond strengths (calculated, isolated molecules, 298.15 K, bond dissociation enthalpies in kJ/mol, from a machine-learned potential, ±2 kJ/mol)**

CC(C)NC(=O)NS + chlorine, ClCl → CC(C)(Cl)NC(=O)NS + hydrogen chloride, Cl: ΔH -128 kJ/mol
  broken: C-H in CC(C)NC(=O)NS 398, Cl-Cl in chlorine, ClCl 242
  formed: C-Cl in CC(C)(Cl)NC(=O)NS 337, H-Cl in hydrogen chloride, Cl 431